Conformers, computed (isolated molecules, atoms numbered as in the SMILES, hydrogens last, ±0.004 eV):

CC(=O)N[C@](C)(c1nnon1)c1nnsn1

| conformer | shape | energy above the lowest (eV) |
| --- | --- | --- |
| 1 | C1-C2-N4-C5 175°; C2-N4-C5-C6 72°; N4-C5-C7-N8 -45°; N4-C5-C12-N13 178° | 0.000 |
| 2 | C1-C2-N4-C5 176°; C2-N4-C5-C6 71°; N4-C5-C7-N8 137°; N4-C5-C12-N13 -9° | 0.023 |
| 3 | C1-C2-N4-C5 -172°; C2-N4-C5-C6 -72°; N4-C5-C7-N8 -17°; N4-C5-C12-N13 -144° | 0.071 |
| 4 | C1-C2-N4-C5 -176°; C2-N4-C5-C6 -167°; N4-C5-C7-N8 172°; N4-C5-C12-N13 -53° | 0.079 |
| 5 | C1-C2-N4-C5 173°; C2-N4-C5-C6 169°; N4-C5-C7-N8 52°; N4-C5-C12-N13 -173° | 0.112 |

C=C(S)/C=C/CC(C)=O

| conformer | shape | energy above the lowest (eV) |
| --- | --- | --- |
| 1 | C1-C2-S3-H12 141°; C1-C2-C4-C5 171°; C4-C5-C6-C7 -126°; C5-C6-C7-C8 171° | 0.000 |
| 2 | C1-C2-S3-H12 -139°; C1-C2-C4-C5 -171°; C4-C5-C6-C7 116°; C5-C6-C7-C8 -88° | 0.017 |
| 3 | C1-C2-S3-H12 0°; C1-C2-C4-C5 -180°; C4-C5-C6-C7 116°; C5-C6-C7-C8 -81° | 0.018 |
| 4 | C1-C2-S3-H12 1°; C1-C2-C4-C5 -180°; C4-C5-C6-C7 -128°; C5-C6-C7-C8 172° | 0.024 |
| 5 | C1-C2-S3-H12 2°; C1-C2-C4-C5 180°; C4-C5-C6-C7 -105°; C5-C6-C7-C8 -66° | 0.034 |

19
C=C(S)/C=C/CC(C)=O conformer 1, 0.000 eV
C -2.672 -0.032 2.700
C -1.694 0.571 2.007
S -1.154 2.171 2.531
C -1.134 -0.037 0.802
C -0.288 0.542 -0.055
C 0.260 -0.150 -1.256
C 1.779 -0.119 -1.320
C 2.409 -0.976 -2.387
O 2.437 0.560 -0.566
H -3.073 0.398 3.606
H -3.088 -0.966 2.348
H 0.149 1.982 2.293
H -1.455 -1.059 0.624
H 0.037 1.561 0.106
H -0.077 -1.187 -1.310
H -0.093 0.331 -2.176
H 3.479 -0.801 -2.420
H 2.215 -2.027 -2.169
H 1.962 -0.762 -3.358

19
C=C(S)/C=C/CC(C)=O conformer 2, 0.017 eV
C 3.337 0.114 -0.982
C 2.119 -0.448 -1.010
S 1.749 -1.585 -2.314
C 1.148 -0.202 0.054
C -0.017 -0.838 0.223
C -0.979 -0.529 1.330
C -2.276 -0.005 0.729
C -2.356 1.478 0.487
O -3.174 -0.761 0.434
H 3.631 0.730 -0.142
H 4.052 -0.045 -1.775
H 0.501 -1.158 -2.546
H 1.438 0.568 0.762
H -0.310 -1.625 -0.461
H -1.222 -1.435 1.884
H -0.546 0.208 2.008
H -2.355 2.000 1.444
H -3.261 1.719 -0.060
H -1.478 1.814 -0.065

19
C=C(S)/C=C/CC(C)=O conformer 3, 0.018 eV
C 1.741 -2.155 -1.833
C 0.567 -1.597 -1.502
S -0.828 -1.551 -2.583
C 0.375 -0.978 -0.194
C -0.753 -0.403 0.241
C -0.895 0.235 1.589
C -1.156 1.726 1.425
C 0.048 2.594 1.175
O -2.281 2.172 1.470
H 1.914 -2.618 -2.793
H 2.555 -2.148 -1.122
H -0.227 -2.182 -3.596
H 1.241 -1.013 0.459
H -1.627 -0.361 -0.399
H -1.746 -0.186 2.122
H 0.014 0.077 2.172
H 0.671 2.609 2.071
H 0.651 2.175 0.369
H -0.263 3.604 0.930

19
C=C(S)/C=C/CC(C)=O conformer 4, 0.024 eV
C -3.540 -0.753 -0.681
C -2.583 -0.176 0.061
S -2.877 0.519 1.657
C -1.211 -0.081 -0.428
C -0.184 0.469 0.229
C 1.193 0.558 -0.337
C 2.267 0.012 0.589
C 3.647 -0.101 -0.005
O 2.030 -0.297 1.734
H -3.291 -1.161 -1.651
H -4.564 -0.832 -0.348
H -4.176 0.211 1.697
H -1.052 -0.500 -1.417
H -0.322 0.873 1.224
H 1.260 0.048 -1.300
H 1.461 1.603 -0.531
H 3.645 -0.861 -0.787
H 4.361 -0.374 0.766
H 3.938 0.841 -0.471

NC[C@H]1CCN(c2ccccc2)C(=O)C1

| conformer | shape | energy above the lowest (eV) |
| --- | --- | --- |
| 1 | H16-N1-C2-C3 -171°; N1-C2-C3-C4 65°; C5-N6-C7-C8 -34° | 0.000 |
| 2 | H16-N1-C2-C3 -176°; N1-C2-C3-C4 54°; C5-N6-C7-C8 31° | 0.022 |
| 3 | H16-N1-C2-C3 80°; N1-C2-C3-C4 -58°; C5-N6-C7-C8 -33° | 0.025 |
| 4 | H16-N1-C2-C3 -56°; N1-C2-C3-C4 179°; C5-N6-C7-C8 -34° | 0.026 |
| 5 | H16-N1-C2-C3 169°; N1-C2-C3-C4 -63°; C5-N6-C7-C8 -46° | 0.035 |